**Vibrations (calculated, isolated molecules, harmonic)**

OCCN(C1CCCCC1)[C@@H]1CC[C@H]2CCO[C@@H]2S1, C15H27NO2S

Vibrational wavenumbers, cm⁻¹: 23, 36, 49, 65, 77, 86, 102, 144, 166, 181, 194, 219, 231, 265, 285, 310, 322, 337, 353, 397, 426, 433, 458, 484, 498, 504, 517, 559, 569, 631, 656, 688, 780, 795, 802, 838, 856, 865, 886, 895, 907, 915, 925, 939, 945, 961, 967, 1007, 1015, 1032, 1047, 1053, 1070, 1086, 1092, 1101, 1110, 1116, 1122, 1131, 1150, 1156, 1180, 1189, 1199, 1202, 1216, 1229, 1237, 1253, 1281, 1289, 1292, 1299, 1300, 1308, 1311, 1335, 1342, 1346, 1365, 1366, 1371, 1371, 1374, 1378, 1385, 1387, 1390, 1402, 1412, 1418, 1430, 1446, 1481, 1485, 1489, 1493, 1493, 1496, 1498, 1501, 1511, 1530, 1535, 2946, 2998, 3006, 3015, 3017, 3018, 3022, 3023, 3032, 3033, 3034, 3042, 3050, 3052, 3054, 3074, 3076, 3077, 3078, 3082, 3090, 3092, 3096, 3098, 3113, 3119, 3733
Zero-point energy: 11.265 eV
Entropy at 298.15 K (vibrations below 60 cm^-1 counted as 60): 585.6 J/(mol K)
Rotational constants (GHz): 0.539, 0.200, 0.176

OCCN(CNc1[nH]c(Cl)cc1O)c1nnsn1, C8H11ClN6O2S

Vibrational wavenumbers, cm⁻¹: 24, 27, 44, 72, 84, 119, 134, 163, 179, 212, 234, 254, 268, 295, 327, 341, 365, 400, 408, 455, 495, 529, 545, 566, 588, 626, 643, 662, 680, 706, 744, 758, 794, 811, 829, 833, 871, 877, 907, 974, 983, 1009, 1060, 1083, 1104, 1117, 1149, 1182, 1202, 1230, 1231, 1263, 1269, 1317, 1346, 1366, 1388, 1409, 1413, 1425, 1466, 1474, 1476, 1494, 1506, 1516, 1520, 1546, 1597, 1670, 3040, 3062, 3069, 3107, 3120, 3138, 3278, 3481, 3526, 3612, 3676
Zero-point energy: 5.875 eV
Entropy at 298.15 K (vibrations below 60 cm^-1 counted as 60): 550.5 J/(mol K)
Rotational constants (GHz): 0.689, 0.164, 0.139

OCCN(CO)c1cnsn1, C5H9N3O2S

Vibrational wavenumbers, cm⁻¹: 54, 68, 119, 132, 208, 214, 256, 320, 377, 437, 510, 521, 535, 556, 633, 693, 711, 723, 808, 842, 861, 873, 903, 972, 1013, 1034, 1059, 1109, 1140, 1206, 1233, 1258, 1311, 1328, 1383, 1395, 1407, 1410, 1435, 1459, 1461, 1487, 1502, 1505, 1572, 2998, 3058, 3081, 3091, 3112, 3156, 3234, 3691, 3772
Zero-point energy: 4.291 eV
Entropy at 298.15 K (vibrations below 60 cm^-1 counted as 60): 422.1 J/(mol K)
Rotational constants (GHz): 1.804, 0.656, 0.561

OCCN(Cc1cccnn1)c1ncns1, C9H11N5OS

Vibrational wavenumbers, cm⁻¹: 22, 40, 54, 69, 114, 159, 161, 200, 211, 250, 321, 334, 352, 375, 450, 469, 512, 549, 609, 635, 646, 658, 670, 694, 758, 765, 800, 843, 874, 877, 905, 929, 958, 988, 1013, 1033, 1044, 1074, 1102, 1115, 1130, 1182, 1190, 1213, 1224, 1255, 1266, 1285, 1307, 1347, 1358, 1385, 1396, 1412, 1443, 1465, 1469, 1475, 1492, 1503, 1518, 1589, 1606, 1633, 3005, 3020, 3047, 3082, 3100, 3106, 3196, 3204, 3217, 3217, 3636
Zero-point energy: 5.679 eV
Entropy at 298.15 K (vibrations below 60 cm^-1 counted as 60): 497.8 J/(mol K)
Rotational constants (GHz): 0.696, 0.404, 0.314

OCCN(Cc1cn[nH]n1)[C@@H]1C[C@@H]2CCCC[C@@H]2N1, C13H23N5O

Vibrational wavenumbers, cm⁻¹: 24, 26, 45, 66, 83, 96, 122, 152, 169, 232, 247, 272, 289, 303, 345, 361, 372, 404, 424, 471, 476, 489, 541, 541, 598, 617, 635, 670, 722, 733, 750, 793, 804, 826, 859, 873, 875, 885, 892, 899, 931, 960, 974, 990, 990, 997, 1026, 1044, 1059, 1066, 1069, 1084, 1106, 1111, 1120, 1134, 1146, 1160, 1180, 1195, 1200, 1212, 1231, 1242, 1252, 1263, 1281, 1295, 1299, 1319, 1329, 1337, 1348, 1352, 1365, 1371, 1373, 1378, 1381, 1389, 1401, 1408, 1409, 1418, 1424, 1451, 1456, 1471, 1486, 1489, 1490, 1495, 1496, 1497, 1506, 1538, 1557, 2934, 2950, 2980, 3012, 3016, 3021, 3031, 3033, 3046, 3058, 3062, 3071, 3075, 3079, 3084, 3085, 3099, 3133, 3137, 3271, 3562, 3679, 3718
Zero-point energy: 10.146 eV
Entropy at 298.15 K (vibrations below 60 cm^-1 counted as 60): 552.8 J/(mol K)
Rotational constants (GHz): 0.483, 0.306, 0.215

OCCN(Cc1cn[nH]n1)[C@@H]1C[C@@H]2CCCC[C@H]2N1, C13H23N5O

Vibrational wavenumbers, cm⁻¹: 18, 36, 42, 51, 68, 84, 124, 144, 199, 211, 240, 261, 286, 315, 330, 339, 368, 410, 449, 458, 495, 501, 540, 554, 574, 597, 630, 658, 681, 722, 768, 798, 811, 821, 853, 876, 883, 889, 892, 903, 942, 959, 983, 987, 990, 995, 1029, 1044, 1068, 1080, 1085, 1099, 1112, 1124, 1130, 1145, 1149, 1163, 1180, 1195, 1206, 1223, 1229, 1234, 1248, 1265, 1281, 1293, 1294, 1326, 1330, 1331, 1347, 1348, 1357, 1370, 1375, 1378, 1379, 1386, 1395, 1404, 1411, 1413, 1420, 1454, 1465, 1473, 1490, 1491, 1493, 1496, 1498, 1504, 1507, 1541, 1559, 2952, 2977, 2986, 2991, 3011, 3018, 3022, 3028, 3035, 3053, 3075, 3079, 3080, 3082, 3085, 3085, 3110, 3112, 3148, 3273, 3510, 3680, 3698
Zero-point energy: 10.144 eV
Entropy at 298.15 K (vibrations below 60 cm^-1 counted as 60): 558.2 J/(mol K)
Rotational constants (GHz): 0.546, 0.237, 0.182